Calculated effects of one substituent (isolated molecules, 298.15 K, ±0.02 eV)

**Hydrogenation of the C=O bond with [H][H]**

substituent: molecule; product; reaction enthalpy (eV)
nitro: O=C(CC(O)CCl)C[N+](=O)[O-]; O=[N+]([O-])CC(O)CC(O)CCl; -0.843
trifluoromethyl: O=C(CC(O)CCl)CC(F)(F)F; OC(CCl)CC(O)CC(F)(F)F; -0.741
trifluoromethoxy: O=C(COC(F)(F)F)CC(O)CCl; OC(CCl)CC(O)COC(F)(F)F; -0.722
2-furyl: O=C(Cc1ccco1)CC(O)CCl; OC(CCl)CC(O)Cc1ccco1; -0.664
H: CC(=O)CC(O)CCl; CC(O)CC(O)CCl; -0.573
benzyl: O=C(CCc1ccccc1)CC(O)CCl; OC(CCl)CC(O)CCc1ccccc1; -0.551
trimethylsilyl: C[Si](C)(C)CC(=O)CC(O)CCl; C[Si](C)(C)CC(O)CC(O)CCl; -0.343

**Proton affinity**

substituent: molecule; product; proton affinity (eV)
nitro: CC(C)c1cc([N+](=O)[O-])no1; CC(C)c1cc([N+](=O)[O-])[nH+]o1; 8.482
bromo: CC(C)c1cc(Br)no1; CC(C)c1cc(Br)[nH+]o1; 8.986
H: CC(C)c1ccno1; CC(C)c1cc[nH+]o1; 9.107
hydroxy: CC(C)c1cc(O)no1; CC(C)c1cc(O)[nH+]o1; 9.152
silyl: CC(C)c1cc([SiH3])no1; CC(C)c1cc([SiH3])[nH+]o1; 9.298
methylthio: CSc1cc(C(C)C)on1; CSc1cc(C(C)C)o[nH+]1; 9.320
methoxy: COc1cc(C(C)C)on1; COc1cc(C(C)C)o[nH+]1; 9.333
ethyl: CCc1cc(C(C)C)on1; CCc1cc(C(C)C)o[nH+]1; 9.399
acetoxy: CC(=O)Oc1cc(C(C)C)on1; CC(=O)Oc1cc(C(C)C)o[nH+]1; 9.429
isopropyl: CC(C)c1cc(C(C)C)on1; CC(C)c1cc(C(C)C)o[nH+]1; 9.469

trifluoromethyl: CSCOCC(F)(F)F; CSC[OH+]CC(F)(F)F; 7.898
bromo: CSCOCBr; CSC[OH+]CBr; 7.976
methylsulfonyl: CSCOCS(C)(=O)=O; CSC[OH+]CS(C)(=O)=O; 8.172
mercapto: CSCOCS; CSC[OH+]CS; 8.296
H: COCSC; C[OH+]CSC; 8.303
carboxy: CSCOCC(=O)O; CSC[OH+]CC(=O)O; 8.444
vinyl: C=CCOCSC; C=CC[OH+]CSC; 8.484
ethyl: CCCOCSC; CCC[OH+]CSC; 8.571
acetoxy: CSCOCOC(C)=O; CSC[OH+]COC(C)=O; 8.593
tert-butyl: CSCOCC(C)(C)C; CSC[OH+]CC(C)(C)C; 8.628
methoxycarbonyl: COC(=O)COCSC; COC(=O)C[OH+]CSC; 8.638
hydroxymethyl: CSCOCCO; CSC[OH+]CCO; 8.681